## Conformers of C[C@@H](CO)[C@@H]1CCCC[C@@H]1OCn1cnnn1, computed (gas phase, atoms numbered as in the SMILES, hydrogens last, from a machine-learned potential, ±0.1 kcal/mol)

| conformer | shape | relative energy (kcal/mol) |
| --- | --- | --- |
| 1 | C1-C2-C3-O4 -65°; C2-C3-O4-H24 165°; C1-C2-C5-C6 50°; C9-C10-O11-C12 82°; C10-O11-C12-N13 76°; C2 on C5 equatorial; O11 on C10 axial | 0.00 |
| 2 | C1-C2-C3-O4 66°; C2-C3-O4-H24 75°; C1-C2-C5-C6 179°; C9-C10-O11-C12 78°; C10-O11-C12-N13 -87°; C2 on C5 equatorial; O11 on C10 axial | 0.80 |
| 3 | C1-C2-C3-O4 -63°; C2-C3-O4-H24 -65°; C1-C2-C5-C6 52°; C9-C10-O11-C12 76°; C10-O11-C12-N13 71°; C2 on C5 equatorial; O11 on C10 axial | 1.53 |
| 4 | C1-C2-C3-O4 -63°; C2-C3-O4-H24 -65°; C1-C2-C5-C6 -84°; C9-C10-O11-C12 99°; C10-O11-C12-N13 -71°; C2 on C5 equatorial; O11 on C10 axial | 1.67 |
| 5 | C1-C2-C3-O4 -65°; C2-C3-O4-H24 84°; C1-C2-C5-C6 53°; C9-C10-O11-C12 82°; C10-O11-C12-N13 74°; C2 on C5 equatorial; O11 on C10 axial | 1.90 |